Calculated positions (Å) and forces (eV/Å, ±0.009), distorted molecules. Atoms in the order of the SMILES, hydrogens last

CC#CC[C@@H](C(=O)O)N(C)C

Energy above the relaxed shape: 0.900 eV

{"atoms": ["C", "C", "C", "C", "C", "C", "O", "O", "N", "C", "C", "H", "H", "H", "H", "H", "H", "H", "H", "H", "H", "H", "H", "H"],
 "positions": [[-0.168, 3.685, -1.102], [-0.565, 2.478, -0.433], [-0.825, 1.458, 0.227], [-1.182, 0.229, 0.96], [-0.008, -0.723, 1.128], [-0.344, -1.855, 2.075], [-1.187, -1.773, 2.876], [0.289, -3.043, 1.819], [0.691, -1.249, -0.082], [-0.319, -1.644, -1.046], [1.715, -0.48, -0.631], [0.635, 3.543, -1.83], [0.049, 4.449, -0.403], [-1.085, 4.031, -1.708], [-1.56, 0.447, 1.903], [-1.967, -0.301, 0.461], [0.8, -0.2, 1.685], [0.753, -2.834, 1.032], [-0.802, -0.772, -1.605], [-1.111, -2.334, -0.744], [0.291, -2.186, -1.856], [1.38, 0.539, -1.139], [2.274, -1.017, -1.422], [2.409, -0.175, 0.127]],
 "forces": [[-1.973, 0.284, -2.143], [-0.437, -3.369, 2.261], [0.414, 2.193, -1.54], [0.98, -0.019, -1.652], [2.696, 0.651, 0.299], [0.852, -1.76, -2.549], [-1.93, 0.41, 2.601], [-1.034, 0.832, 1.59], [-3.256, -1.156, 1.592], [1.133, -0.099, -3.45], [0.829, 3.001, -2.257], [0.007, -0.015, 0.316], [0.437, 0.784, 0.583], [1.377, -0.256, 0.764], [-0.525, 0.503, 1.727], [-0.561, -0.193, -0.486], [-0.445, 0.06, -0.228], [1.339, 0.098, -1.674], [0.515, -0.797, 0.879], [0.366, 0.184, 0.637], [-1.129, 0.565, 0.892], [0.305, -1.863, 0.862], [-0.389, -0.011, 0.52], [0.429, -0.027, 0.457]]}

N#CCN[C@@H](C(=O)O)[C@H]1CO1

Energy above the relaxed shape: 7.698 eV

{"atoms": ["N", "C", "C", "N", "C", "C", "O", "O", "C", "C", "O", "H", "H", "H", "H", "H", "H", "H", "H"],
 "positions": [[-0.835, 2.456, 2.638], [-0.906, 1.382, 2.474], [-0.786, 0.08, 1.741], [0.056, -0.443, 0.991], [0.214, 0.258, -0.171], [1.614, 0.524, -0.68], [2.647, 0.136, 0.4], [1.915, 1.134, -1.784], [-0.601, -0.335, -1.535], [-0.711, -1.785, -1.45], [-1.677, -0.85, -1.107], [-1.969, -0.227, 1.262], [-0.917, -0.626, 2.685], [1.014, -0.275, 1.479], [-0.152, 1.546, -0.266], [2.847, 1.182, -1.91], [-0.459, 0.319, -2.35], [-0.38, -2.335, -0.735], [-0.939, -2.06, -2.438]],
 "forces": [[0.34, 9.973, 2.417], [0.835, -9.283, -4.494], [-14.049, -1.029, 9.519], [10.314, -1.511, -3.607], [0.034, 5.251, -7.898], [5.145, -2.78, 8.412], [-4.938, 2.212, -6.416], [-1.909, -0.384, 0.027], [6.367, 2.198, 4.226], [-1.401, 3.3, -5.579], [-6.983, -0.937, 1.584], [2.962, 1.599, 1.348], [0.247, 0.872, -1.519], [-0.941, -1.234, -1.304], [0.516, -3.353, 0.983], [1.351, -0.027, 0.228], [-0.3, 0.34, -1.258], [2.357, -3.334, 4.163], [0.054, -1.877, -0.833]]}

C#CCCOC(=O)/C=C/c1ccc(N)cc1

Energy above the relaxed shape: 0.165 eV

{"atoms": ["C", "C", "C", "C", "O", "C", "O", "C", "C", "C", "C", "C", "C", "N", "C", "C", "H", "H", "H", "H", "H", "H", "H", "H", "H", "H", "H", "H", "H"],
 "positions": [[2.695, 5.466, -3.898], [2.121, 4.739, -3.128], [1.472, 3.832, -2.184], [2.482, 2.853, -1.6], [1.866, 2.034, -0.601], [1.156, 0.983, -1.069], [1.041, 0.732, -2.245], [0.567, 0.221, 0.042], [-0.188, -0.857, -0.22], [-0.854, -1.719, 0.746], [-1.632, -2.784, 0.282], [-2.298, -3.63, 1.154], [-2.204, -3.435, 2.532], [-2.822, -4.31, 3.419], [-1.423, -2.376, 3.009], [-0.763, -1.536, 2.132], [3.186, 6.111, -4.583], [1.019, 4.405, -1.374], [0.683, 3.275, -2.687], [2.898, 2.225, -2.384], [3.278, 3.382, -1.086], [0.77, 0.577, 1.041], [-0.322, -1.111, -1.266], [-1.715, -2.947, -0.785], [-2.891, -4.449, 0.768], [-3.612, -4.806, 3.045], [-3.011, -3.929, 4.329], [-1.335, -2.22, 4.076], [-0.11, -0.646, 2.573]],
 "forces": [[0.051, 0.067, -0.071], [-0.041, -0.059, 0.06], [0.021, 0.028, 0.007], [-0.013, 0.001, -0.019], [-0.001, 0.007, 0.012], [0.0, -0.024, -0.025], [-0.001, 0.01, 0.017], [-0.003, 0.005, -0.013], [0.005, 0.011, 0.003], [0.068, 0.09, 0.026], [0.01, 0.015, 0.021], [0.001, -0.012, -0.016], [-0.024, -0.019, -0.034], [0.004, -0.003, -0.014], [0.076, 0.1, 0.103], [1.385, 1.894, 0.933], [-0.017, -0.023, 0.026], [0.001, -0.008, -0.009], [-0.005, -0.008, -0.003], [0.004, -0.001, -0.001], [0.001, 0.003, 0.002], [0.003, 0.001, -0.005], [-0.002, -0.003, -0.004], [0.0, 0.003, 0.013], [-0.003, -0.002, -0.001], [0.011, 0.007, 0.001], [-0.002, 0.006, 0.018], [-0.002, -0.004, -0.006], [-1.529, -2.083, -1.018]]}

O=C(Cc1ccc(Cl)cc1)C[C@@H](O)C(F)F

Energy above the relaxed shape: 0.517 eV

{"atoms": ["O", "C", "C", "C", "C", "C", "C", "Cl", "C", "C", "C", "C", "O", "C", "F", "F", "H", "H", "H", "H", "H", "H", "H", "H", "H", "H", "H"],
 "positions": [[1.048, 1.563, 1.764], [0.767, 0.781, 0.853], [0.659, -0.745, 1.065], [-0.702, -1.223, 0.723], [-1.747, -0.829, 1.498], [-3.059, -1.256, 1.241], [-3.294, -2.086, 0.127], [-4.88, -2.569, -0.216], [-2.232, -2.45, -0.678], [-0.916, -2.05, -0.417], [0.566, 1.287, -0.588], [1.637, 2.184, -1.052], [1.88, 3.291, -0.152], [2.966, 1.5, -1.28], [3.31, 0.739, -0.204], [2.768, 0.596, -2.318], [0.951, -0.924, 2.098], [1.403, -1.215, 0.37], [-1.591, -0.162, 2.407], [-3.889, -0.955, 1.889], [-2.42, -3.099, -1.515], [-0.111, -2.369, -0.995], [-0.402, 1.851, -0.57], [0.466, 0.454, -1.268], [1.358, 2.639, -1.998], [1.727, 2.997, 0.692], [3.836, 2.121, -1.522]],
 "forces": [[-0.555, -1.132, -0.992], [0.718, 0.24, 0.38], [1.299, 0.857, -0.58], [0.812, -0.94, -1.496], [-1.774, 0.933, 2.009], [0.014, -0.149, -0.276], [0.91, 1.212, 1.204], [-0.72, -0.367, -0.264], [0.728, -0.469, -0.598], [-2.136, 1.175, 2.327], [-1.627, -0.404, 1.196], [1.502, 2.375, 0.542], [0.385, 0.571, -3.969], [-0.045, -1.27, -0.535], [-0.033, 0.129, 0.056], [0.292, 0.423, 0.312], [-0.086, -0.194, -0.002], [-0.457, 0.408, 0.666], [-0.045, -0.945, -1.345], [0.378, -0.129, -0.328], [-0.092, -0.097, -0.216], [1.108, -0.468, -0.952], [0.755, -0.426, -0.15], [-0.152, -0.232, -0.144], [-0.024, -0.035, -0.158], [-0.612, -1.179, 3.302], [-0.541, 0.115, 0.009]]}

Nc1ccc([C@@H](NOC(F)(F)F)C(=O)O)cc1

Energy above the relaxed shape: 11.488 eV

{"atoms": ["N", "C", "C", "C", "C", "C", "N", "O", "C", "F", "F", "F", "C", "O", "O", "C", "C", "H", "H", "H", "H", "H", "H", "H", "H", "H"],
 "positions": [[0.825, -3.113, 3.125], [0.345, -2.067, 2.323], [0.71, -2.3, 0.903], [0.346, -1.637, -0.129], [-0.485, -0.44, 0.192], [-0.628, 0.823, -0.804], [0.563, 1.499, -1.038], [0.23, 2.416, -2.284], [0.484, 3.665, -1.707], [1.854, 3.75, -1.372], [-0.146, 3.917, -0.566], [0.203, 4.538, -2.629], [-1.36, 0.215, -2.013], [-0.46, -0.535, -2.898], [-2.328, 0.006, -2.235], [-0.502, -0.047, 1.664], [-0.155, -0.854, 2.581], [0.993, -2.813, 4.166], [1.672, -3.893, 3.019], [1.177, -3.329, 0.526], [0.587, -1.851, -1.179], [-1.264, 1.623, -0.505], [1.201, 0.582, -1.665], [-2.785, -0.364, -2.87], [-0.951, 0.855, 1.731], [-0.372, -0.729, 3.606]],
 "forces": [[2.041, -0.908, 4.836], [4.653, -4.175, -5.07], [1.641, -6.257, 3.533], [-3.625, 5.995, -3.513], [2.584, 2.01, 2.058], [-3.437, -2.218, 0.399], [4.139, -3.449, -4.556], [0.382, 0.678, 3.115], [2.685, -1.859, -0.137], [-2.182, 0.25, -0.813], [-0.353, 0.045, -0.653], [-0.118, 0.698, 0.105], [39.617, 0.426, 1.086], [-1.798, 3.579, 3.552], [-33.467, -1.033, 0.669], [-1.589, 0.735, -9.857], [0.505, -3.23, 6.173], [-0.862, -0.594, -2.591], [-3.101, 3.319, -1.067], [-0.525, 1.971, 1.805], [-0.214, -0.035, 0.606], [-1.147, 0.227, 1.389], [-2.092, 3.445, 1.981], [-2.41, -3.351, -5.374], [-1.182, 2.756, 1.135], [-0.142, 0.972, 1.19]]}

N#Cc1ccc(/C=C\S)cc1

Energy above the relaxed shape: 0.383 eV

{"atoms": ["N", "C", "C", "C", "C", "C", "C", "C", "S", "C", "C", "H", "H", "H", "H", "H", "H", "H"],
 "positions": [[-1.811, -3.597, -2.802], [-1.37, -2.786, -2.087], [-0.923, -1.763, -1.197], [-0.877, -0.395, -1.581], [-0.435, 0.537, -0.668], [0.126, 0.146, 0.611], [0.668, 1.128, 1.563], [1.171, 2.334, 1.331], [1.459, 3.096, -0.211], [-0.002, -1.165, 0.959], [-0.401, -2.148, 0.058], [-1.253, -0.143, -2.488], [-0.443, 1.552, -0.945], [0.638, 0.812, 2.579], [1.541, 2.94, 2.203], [2.171, 4.121, 0.254], [0.441, -1.507, 1.927], [-0.444, -3.197, 0.395]],
 "forces": [[0.46, 0.581, 0.547], [-0.699, -0.487, -0.748], [1.168, 0.137, 0.674], [0.441, -1.761, 2.988], [1.101, -1.089, 1.067], [-1.164, 1.892, -1.546], [-0.591, -0.791, -0.6], [1.047, 1.396, 1.061], [-0.139, -0.027, -0.333], [1.545, -1.82, 1.191], [-1.176, -0.092, -0.132], [-0.958, 0.906, -2.482], [-0.022, 1.055, -0.232], [0.024, -0.16, 0.67], [-0.503, -0.767, -0.986], [0.01, 0.018, 0.102], [-0.638, 0.376, -0.816], [0.096, 0.633, -0.42]]}

C#C[C@@H]1CCC[C@@H](N[N+](=O)[O-])C1

Energy above the relaxed shape: 0.527 eV

{"atoms": ["C", "C", "C", "C", "C", "C", "C", "N", "N", "O", "O", "C", "H", "H", "H", "H", "H", "H", "H", "H", "H", "H", "H", "H"],
 "positions": [[-1.95, 2.479, -0.217], [-1.164, 1.94, 0.428], [-0.215, 1.082, 1.218], [1.2, 1.46, 0.872], [1.579, 1.062, -0.521], [1.329, -0.411, -0.8], [-0.093, -0.778, -0.499], [-0.269, -2.192, -0.752], [-1.573, -2.727, -0.689], [-2.492, -1.964, -0.966], [-1.604, -3.917, -0.424], [-0.44, -0.396, 0.962], [-2.674, 3.116, -0.801], [-0.409, 1.25, 2.26], [1.898, 0.931, 1.588], [1.394, 2.566, 1.015], [2.61, 1.339, -0.773], [1.012, 1.641, -1.267], [1.568, -0.68, -1.856], [2.009, -1.025, -0.136], [-0.796, -0.223, -1.164], [0.361, -2.807, -0.237], [-1.513, -0.663, 1.192], [0.186, -0.967, 1.632]],
 "forces": [[-5.71, 4.652, -4.692], [4.696, -4.121, 4.128], [-0.891, 0.833, -0.809], [1.807, 0.91, 1.28], [0.133, 0.36, -1.531], [1.296, -0.795, -0.187], [-1.393, 0.667, 0.441], [-0.213, -0.435, -0.06], [1.031, 0.743, -0.086], [0.387, -0.811, 0.274], [-0.608, 0.181, -0.075], [-1.466, -0.439, -0.665], [1.356, -1.329, 1.078], [-0.037, 0.296, 0.542], [-0.664, 0.473, -0.574], [-0.367, -1.175, -0.08], [-0.031, -0.272, 0.406], [-0.2, -0.078, 0.341], [-0.098, 0.242, 0.741], [-0.569, 0.463, -0.62], [0.58, -0.448, 0.354], [-0.441, 0.084, -0.169], [1.068, 0.23, -0.315], [0.328, -0.231, 0.28]]}

CSCC[C@@H](Cl)[C@@H]1CO1

Energy above the relaxed shape: 0.250 eV

{"atoms": ["C", "S", "C", "C", "C", "Cl", "C", "C", "O", "H", "H", "H", "H", "H", "H", "H", "H", "H", "H", "H"],
 "positions": [[-2.657, 0.763, 1.02], [-1.174, 1.656, 1.524], [-0.163, 0.278, 1.987], [0.315, -0.595, 0.824], [1.125, 0.128, -0.275], [2.682, 0.667, 0.347], [1.351, -0.745, -1.467], [1.286, -0.23, -2.792], [0.178, -0.938, -2.26], [-2.472, 0.177, 0.087], [-3.389, 1.478, 0.832], [-2.994, 0.087, 1.802], [0.792, 0.751, 2.428], [-0.636, -0.343, 2.754], [0.939, -1.434, 1.188], [-0.59, -1.016, 0.312], [0.545, 1.016, -0.556], [1.916, -1.629, -1.237], [1.785, -0.724, -3.613], [1.103, 0.819, -2.945]],
 "forces": [[1.411, -1.57, -0.577], [-0.488, 0.214, -0.011], [2.572, 0.254, 0.424], [-0.382, -0.631, -0.825], [-1.396, 0.214, 0.494], [0.514, 0.198, 0.202], [-0.231, -0.201, 1.233], [0.134, 0.496, -1.355], [-0.276, -0.36, 0.228], [-0.186, 0.479, 0.72], [-1.295, 1.181, -0.334], [0.024, 0.034, 0.09], [-1.516, -0.652, -0.328], [0.024, 0.185, -0.086], [-0.433, 0.304, 0.006], [0.828, 0.136, 0.323], [0.322, -0.102, -0.096], [0.202, -0.414, -0.169], [0.137, -0.095, 0.033], [0.035, 0.333, 0.03]]}